Bond strengths of CC(C)(C)c1ncccc1O, calculated (isolated molecules, 298.15 K, ±0.5 kcal/mol)

bond: radicals formed; bond dissociation enthalpy (kcal/mol)
C-C: [CH3] + C[C](C)c1ncccc1O; 76.7
C-C: C[C](C)C + Oc1[c]nccc1; 92.2
C-O: CC(C)(C)c1[c]cccn1 + [OH]; 107.4
C-H: [CH2]C(C)(C)c1ncccc1O + [H]; 101.9
C-H: CC(C)(C)c1n[c]ccc1O + [H]; 107.6
C-H: CC(C)(C)c1nc[c]cc1O + [H]; 113.1
C-H: CC(C)(C)c1ncc[c]c1O + [H]; 112.2
O-H: CC(C)(C)c1ncccc1[O] + [H]; 85.6